Calculated conformers (isolated molecules, atoms numbered as in the SMILES, hydrogens last, ±0.4 kJ/mol):

**OB(O)c1[nH]ccc1O[C@@H](F)NO/C=N/c1ccnnc1**

conformer: shape | energy above the lowest (kJ/mol)
1: H22-O1-B2-O3 2°; O1-B2-O3-H23 -174°; O1-B2-C4-N5 4°; C7-C8-O9-C10 -87°; C8-O9-C10-F11 96°; hydrogen bond O3-H···N15 1.95 Å | 0.00
2: H22-O1-B2-O3 179°; O1-B2-O3-H23 0°; O1-B2-C4-N5 -180°; C7-C8-O9-C10 -30°; C8-O9-C10-F11 76° | 11.92
3: H22-O1-B2-O3 3°; O1-B2-O3-H23 -177°; O1-B2-C4-N5 -1°; C7-C8-O9-C10 -10°; C8-O9-C10-F11 163° | 12.18
4: H22-O1-B2-O3 -2°; O1-B2-O3-H23 -178°; O1-B2-C4-N5 1°; C7-C8-O9-C10 -18°; C8-O9-C10-F11 164° | 12.74
5: H22-O1-B2-O3 -3°; O1-B2-O3-H23 3°; O1-B2-C4-N5 6°; C7-C8-O9-C10 -31°; C8-O9-C10-F11 95° | 18.20

**OB(O)c1[nH]ccc1O[C@@H](F)NO/C=N\c1ccnnc1**

1: H22-O1-B2-O3 175°; O1-B2-O3-H23 -14°; O1-B2-C4-N5 -178°; C7-C8-O9-C10 -58°; C8-O9-C10-F11 90° | 0.00
2: H22-O1-B2-O3 1°; O1-B2-O3-H23 -178°; O1-B2-C4-N5 4°; C7-C8-O9-C10 -6°; C8-O9-C10-F11 72° | 15.80
3: H22-O1-B2-O3 0°; O1-B2-O3-H23 176°; O1-B2-C4-N5 -3°; C7-C8-O9-C10 63°; C8-O9-C10-F11 -45° | 16.56
4: H22-O1-B2-O3 -177°; O1-B2-O3-H23 1°; O1-B2-C4-N5 179°; C7-C8-O9-C10 109°; C8-O9-C10-F11 108° | 18.18
5: H22-O1-B2-O3 -180°; O1-B2-O3-H23 0°; O1-B2-C4-N5 -179°; C7-C8-O9-C10 -11°; C8-O9-C10-F11 75° | 25.99

**OB(O)c1c(Br)cncc1Nc1nnco1**

1: H17-O1-B2-O3 0°; O1-B2-O3-H18 -178°; O1-B2-C4-C5 172°; C9-C10-N11-C12 1°; C10-N11-C12-N13 0°; hydrogen bond N11-H···O1 1.79 Å | 0.00
2: H17-O1-B2-O3 -175°; O1-B2-O3-H18 0°; O1-B2-C4-C5 -27°; C9-C10-N11-C12 23°; C10-N11-C12-N13 -175°; hydrogen bond N11-H···O3 1.86 Å | 10.02
3: H17-O1-B2-O3 4°; O1-B2-O3-H18 179°; O1-B2-C4-C5 -127°; C9-C10-N11-C12 -136°; C10-N11-C12-N13 -6° | 16.50
4: H17-O1-B2-O3 173°; O1-B2-O3-H18 0°; O1-B2-C4-C5 47°; C9-C10-N11-C12 -145°; C10-N11-C12-N13 -167° | 23.29
5: H17-O1-B2-O3 4°; O1-B2-O3-H18 -1°; O1-B2-C4-C5 52°; C9-C10-N11-C12 -12°; C10-N11-C12-N13 155°; hydrogen bond N11-H···O3 2.09 Å | 32.45